Effects of one substituent (calculated, isolated molecules, 298.15 K, from a machine-learned potential, ±2 kJ/mol)

Bond dissociation enthalpy:

substituent	molecule	product	bond dissociation enthalpy (kJ/mol)
amino	CCCCCCCN	[CH2]CCC + [CH2]CCN	370.8
methoxycarbonyl	CCCCCCCC(=O)OC	[CH2]CCC + [CH2]CCC(=O)OC	373.6
isopropyl	CCCCCCCC(C)C	[CH2]CCC + [CH2]CCC(C)C	371.3
acetamido	CCCCCCCNC(C)=O	[CH2]CCC + [CH2]CCNC(C)=O	371.1
nitro	CCCCCCC[N+](=O)[O-]	[CH2]CCC + [CH2]CC[N+](=O)[O-]	373.9

Loss of hydrogen from the alcohol:

substituent	molecule	product	reaction enthalpy (kJ/mol)
nitro	CC(=O)CC(O)[N+](=O)[O-]	CC(=O)CC(=O)[N+](=O)[O-] + [H][H]	96.8
dimethylphosphino	CC(=O)CC(O)P(C)C	CC(=O)CC(=O)P(C)C + [H][H]	72.6
cyclopropyl	CC(=O)CC(O)C1CC1	CC(=O)CC(=O)C1CC1 + [H][H]	60.1
trifluoromethyl	CC(=O)CC(O)C(F)(F)F	CC(=O)CC(=O)C(F)(F)F + [H][H]	110.7
fluoromethyl	CC(=O)CC(O)CF	CC(=O)CC(=O)CF + [H][H]	79.0

Proton affinity:

substituent	molecule	product	proton affinity (kJ/mol)
methoxycarbonyl	COC(=O)COC(=O)CC(C)(C)C	COC(=O)COC(=[OH+])CC(C)(C)C	863.1
nitro	CC(C)(C)CC(=O)OC[N+](=O)[O-]	CC(C)(C)CC(=[OH+])OC[N+](=O)[O-]	792.8
benzyl	CC(C)(C)CC(=O)OCCc1ccccc1	CC(C)(C)CC(=[OH+])OCCc1ccccc1	869.1
ethyl	CCCOC(=O)CC(C)(C)C	CCCOC(=[OH+])CC(C)(C)C	859.0
phenyl	CC(C)(C)CC(=O)OCc1ccccc1	CC(C)(C)CC(=[OH+])OCc1ccccc1	862.7